Tautomers, calculated (isolated molecules, 298.15 K, ±2 kJ/mol):

| tautomer A | tautomer B | ΔH (A to B) (kJ/mol) | ΔG (A to B) (kJ/mol) |
| --- | --- | --- | --- |
| CON=C(O)NS(C)(=O)=O | CONC(=O)NS(C)(=O)=O | -34 | -34 |
| CONC(O)=NS(C)(=O)=O | CONC(=O)NS(C)(=O)=O | -24 | -26 |
| N=C(O)CC=CCOP(=O)(O)O | NC(=O)CC=CCOP(=O)(O)O | -59 | -61 |
| NC(O)=CC=CCOP(=O)(O)O | NC(=O)CC=CCOP(=O)(O)O | -104 | -102 |